## Computed tautomers (isolated molecules, 298.15 K, machine-learned potential, ±0.5 kcal/mol)

tautomer A: tautomer B; ΔH (A to B) (kcal/mol); ΔG (A to B) (kcal/mol); B at equilibrium (%)
CC(=O)Nc1cc(Br)[nH]n1: C=C(O)NC1=NN=C(Br)C1; 35.6; 36.5; <1
CC(=O)Nc1cc(Br)[nH]n1: CC(O)=Nc1cc(Br)n[nH]1; 10.1; 11.0; <1
CC(=O)Nc1cc(Br)[nH]n1: CC(=O)N=c1cc(Br)[nH][nH]1; 18.4; 19.0; <1
CC(=O)Nc1cc(Br)[nH]n1: C=C(O)N=C1CC(Br)=NN1; 35.8; 36.4; <1
CC(=O)Nc1cc(C(C)=O)[nH]n1: CC(=O)NC1=CC(=C(C)O)N=N1; 21.1; 21.6; <1
CC(=O)Nc1cc(C(C)=O)[nH]n1: C=C(O)Nc1cc(C(C)=O)[nH]n1; 25.5; 26.1; <1
CC(=O)Nc1cc(C(C)=O)[nH]n1: CC(=O)c1cc(N=C(C)O)n[nH]1; 6.8; 7.8; <1
CC(=O)Nc1cc(C(C)=O)[nH]n1: C=C(O)N=c1cc(C(C)=O)[nH][nH]1; 45.5; 46.4; <1